## Computed geometry and vibrations of O=C(/C=C(\O)Cc1ccccc1)CCF, C12H13FO2 (gas phase, Å, at the energy minimum)

28
C12H13FO2
C 0.13 -2.57 3.71
C -0.49 0.36 -2.65
F -1.03 -3.01 4.35
H -0.34 -0.20 0.28
H 2.10 1.90 -1.15
C 0.67 -0.40 0.59
C -1.81 0.59 -3.03
H -0.88 -2.34 1.83
H -0.04 3.02 -0.61
C 0.16 1.23 -1.78
O 2.06 -1.45 2.17
C -0.53 2.34 -1.29
H -0.90 -0.90 2.83
C 1.57 0.96 -1.35
C -1.85 2.57 -1.66
H 0.71 -3.43 3.42
C 1.71 0.12 -0.12
H -3.52 1.87 -2.83
H -2.30 -0.09 -3.71
H 0.04 -0.50 -3.04
C 0.92 -1.20 1.77
O 2.98 -0.08 0.22
H 2.13 0.46 -2.14
C -0.27 -1.74 2.52
C -2.49 1.69 -2.53
H 2.96 -0.65 1.03
H -2.38 3.43 -1.28
H 0.70 -1.98 4.43

Frequencies (harmonic, cm-1): 26, 34, 43, 45, 84, 114, 142, 157, 208, 276, 308, 330, 390, 410, 426, 452, 533, 550, 620, 620, 629, 712, 738, 777, 792, 815, 850, 860, 925, 934, 942, 944, 973, 989, 1008, 1020, 1050, 1052, 1082, 1098, 1101, 1158, 1173, 1200, 1204, 1215, 1231, 1233, 1314, 1324, 1334, 1354, 1363, 1411, 1432, 1470, 1472, 1480, 1489, 1527, 1536, 1634, 1646, 1658, 1690, 3045, 3049, 3085, 3087, 3090, 3143, 3174, 3174, 3189, 3198, 3210, 3226, 3229
Zero-point energy: 595 kJ/mol
Entropy at 298.15 K (vibrations below 60 cm^-1 counted as 60): 504.5 J/(mol K)
Rotational constants (GHz): 0.906, 0.277, 0.230